Calculated conformers (gas phase, atoms numbered as in the SMILES, hydrogens last, from a machine-learned potential, ±0.1 kcal/mol)

**CP(C)Cc1cccc([N+](=O)[O-])c1**

| conformer | shape | ΔE (kcal/mol) |
| --- | --- | --- |
| 1 | C1-P2-C4-C5 -52°; P2-C4-C5-C6 89°; C8-C9-N10-O11 -2° | 0.00 |
| 2 | C1-P2-C4-C5 70°; P2-C4-C5-C6 77°; C8-C9-N10-O11 -178° | 0.06 |
| 3 | C1-P2-C4-C5 71°; P2-C4-C5-C6 -104°; C8-C9-N10-O11 -177° | 0.37 |

**CP(C)Cc1cccc([SiH3])c1**

| conformer | shape | ΔE (kcal/mol) |
| --- | --- | --- |
| 1 | C1-P2-C4-C5 -50°; P2-C4-C5-C6 89° | 0.00 |
| 2 | C1-P2-C4-C5 70°; P2-C4-C5-C6 75° | 0.22 |
| 3 | C1-P2-C4-C5 170°; P2-C4-C5-C6 75° | 0.22 |
| 4 | C1-P2-C4-C5 -70°; P2-C4-C5-C6 103° | 0.33 |